Proton affinity by substituent (computed, isolated molecules, 298.15 K, ±3 kJ/mol)

substituent      molecule                        product                             proton affinity (kJ/mol)
trifluoromethyl  O=C(NCC(F)(F)F)c1cccc(C2CC2)c1  [OH+]=C(NCC(F)(F)F)c1cccc(C2CC2)c1  889.5
hydroxymethyl    O=C(NCCO)c1cccc(C2CC2)c1        OCCNC(=[OH+])c1cccc(C2CC2)c1        942.1
methoxy          COCNC(=O)c1cccc(C2CC2)c1        COCNC(=[OH+])c1cccc(C2CC2)c1        921.8
fluoro           O=C(NCF)c1cccc(C2CC2)c1         [OH+]=C(NCF)c1cccc(C2CC2)c1         886.4
vinyl            C=CCNC(=O)c1cccc(C2CC2)c1       C=CCNC(=[OH+])c1cccc(C2CC2)c1       921.7
amino            NCNC(=O)c1cccc(C2CC2)c1         NCNC(=[OH+])c1cccc(C2CC2)c1         945.3
ethynyl          C#CCNC(=O)c1cccc(C2CC2)c1       C#CCNC(=[OH+])c1cccc(C2CC2)c1       911.7
cyano            N#CCNC(=O)c1cccc(C2CC2)c1       N#CCNC(=[OH+])c1cccc(C2CC2)c1       877.5